**Electron affinities of radicals, computed (isolated molecules, 298.15 K, ±2 kJ/mol)**

radical: anion | electron affinity (kJ/mol)
- [O]Cc1cccc(OCc2ccccc2)c1: [O-]Cc1cccc(OCc2ccccc2)c1 | 219.3
- [O]Cc1cccc(OCCl)c1: [O-]Cc1cccc(OCCl)c1 | 222.6
- [O]Cc1cccc(OCS)c1: [O-]Cc1cccc(OCS)c1 | 231.7
- [O]Cc1cccc(OCC(F)(F)F)c1: [O-]Cc1cccc(OCC(F)(F)F)c1 | 236.8
- [O]c1cccc(OCO)c1: [O-]c1cccc(OCO)c1 | 237.3
- OCOc1cccc([S])c1: OCOc1cccc([S-])c1 | 243.6
- [O]c1cccc(OCC(F)(F)F)c1: [O-]c1cccc(OCC(F)(F)F)c1 | 248.3
- OCc1cccc(OC[S])c1: OCc1cccc(OC[S-])c1 | 257.8